**Geometry and vibrations (computed, isolated molecules, Å, at the energy minimum)**

**C[C@](CS(N)(=O)=O)(NS(=O)(=O)[C@H]1CCCCCS1)[C@@H]1CCCO1, C13H26N2O5S3**

49
C13H26N2O5S3
H 2.291 2.234 2.570
C -2.848 0.315 -0.056
H 0.205 -0.030 -1.677
O -0.941 1.925 1.493
H -1.968 -4.875 0.369
H 5.471 2.737 1.080
C -1.508 -0.348 -0.418
N -5.291 1.160 -0.564
H 1.240 1.425 -0.176
H -3.381 -3.047 -0.262
H -1.339 0.362 -2.451
H -6.137 0.625 -0.436
H -0.889 -3.800 1.261
C 3.634 0.213 -0.465
C -2.427 -2.735 0.154
C 4.587 2.099 1.033
H 3.547 3.962 1.260
C -0.535 -3.773 -0.857
H 1.313 3.238 1.503
H -2.689 1.368 0.164
S -0.072 0.799 1.654
H -2.617 -2.231 1.099
H 3.957 -0.717 -0.930
S 2.540 -0.258 0.900
N -0.723 -0.446 0.833
S -4.124 0.263 -1.291
C -1.460 -3.914 0.340
O -4.625 -1.073 -1.391
H -2.229 -1.813 -1.807
C 1.487 1.219 0.866
H -0.072 -1.226 0.790
H 3.022 0.738 -1.200
H 5.230 1.536 -0.946
C -0.777 0.413 -1.522
H 4.514 1.605 2.003
O -0.401 -2.367 -1.031
H 5.630 0.381 0.308
H -0.979 -4.216 -1.755
C 2.078 2.459 1.524
H 0.461 -4.182 -0.710
H -5.442 2.037 -1.040
C 3.345 2.977 0.839
H 3.154 3.139 -0.227
C 4.844 1.049 -0.047
H -0.675 1.465 -1.255
C -1.703 -1.811 -0.849
O -3.678 0.967 -2.453
O 0.260 0.306 2.950
H -3.278 -0.154 0.827

Frequencies (harmonic, cm-1): 15, 19, 33, 41, 43, 84, 87, 102, 116, 130, 150, 162, 176, 186, 201, 213, 235, 246, 263, 267, 276, 282, 284, 302, 323, 325, 359, 378, 400, 421, 452, 462, 476, 485, 502, 530, 564, 582, 588, 612, 620, 656, 686, 694, 701, 755, 758, 787, 810, 826, 837, 877, 895, 902, 908, 918, 938, 951, 956, 962, 991, 991, 1010, 1020, 1031, 1065, 1074, 1081, 1100, 1103, 1116, 1130, 1140, 1165, 1172, 1183, 1186, 1193, 1218, 1224, 1226, 1237, 1238, 1274, 1278, 1279, 1300, 1316, 1319, 1322, 1329, 1330, 1355, 1377, 1380, 1382, 1391, 1394, 1399, 1404, 1411, 1419, 1449, 1458, 1468, 1486, 1491, 1495, 1497, 1502, 1508, 1511, 1515, 1528, 1591, 3009, 3018, 3025, 3041, 3043, 3044, 3047, 3051, 3066, 3072, 3078, 3079, 3088, 3088, 3093, 3099, 3109, 3119, 3127, 3129, 3146, 3148, 3156, 3488, 3544, 3660
Zero-point energy: 257.9 kcal/mol
Entropy at 298.15 K (vibrations below 60 cm^-1 counted as 60): 686.6 J/(mol K)
Rotational constants (GHz): 0.351, 0.130, 0.113

**C[C@](CS(N)(=O)=O)(NS(=O)(=O)[C@@H]1CCCCCS1)[C@H]1CCCO1, C13H26N2O5S3**

49
C13H26N2O5S3
C 1.568 0.018 0.919
H -3.449 1.192 -3.357
S -0.983 -1.657 -1.278
N 0.189 0.419 0.625
H 2.508 1.080 -0.736
H -1.603 -3.580 -2.398
H 3.074 0.497 2.370
H -0.190 2.394 2.675
H 1.936 -2.171 4.348
H -3.209 0.350 -1.848
H 3.506 -0.168 0.025
C 1.568 -1.468 1.338
H -3.710 -2.264 -1.885
H 1.468 4.184 2.508
H -1.197 1.537 -3.230
C -2.965 0.323 -2.909
C -1.746 -2.534 -2.670
O 0.627 -3.495 2.591
H 3.373 2.603 1.350
H -4.628 -0.828 -3.619
H 1.726 2.615 0.714
S -0.453 1.155 -0.660
H 1.237 -2.064 0.486
H 2.579 -1.782 1.600
H -3.189 -0.979 -4.600
O -0.759 -1.430 2.516
H 0.454 2.428 4.334
H 1.223 -0.620 4.164
O -1.781 1.499 -0.268
H -1.155 -0.006 -4.037
H 2.590 3.296 3.553
C 2.133 0.936 2.022
O 0.445 2.164 -1.138
H -1.168 -2.360 -3.578
C -3.228 -2.243 -2.864
C 0.709 2.294 3.286
H 2.190 -0.634 -1.049
O 1.245 0.972 3.144
H -0.512 0.002 1.232
C -0.543 -0.053 -1.998
S 0.512 -2.074 2.651
H 0.480 -0.090 -2.373
C 2.333 2.394 1.591
C -3.542 -0.929 -3.565
N 1.129 -1.628 4.082
C -1.453 0.483 -3.107
C 1.821 3.194 2.787
H -3.658 -3.061 -3.449
C 2.496 0.089 -0.294

Frequencies (harmonic, cm-1): 24, 30, 43, 59, 67, 76, 88, 111, 140, 155, 160, 191, 198, 210, 222, 230, 245, 266, 273, 274, 290, 293, 306, 315, 322, 346, 357, 375, 400, 450, 473, 483, 490, 493, 509, 555, 581, 587, 593, 604, 641, 670, 684, 697, 704, 760, 779, 796, 800, 823, 830, 870, 887, 896, 898, 919, 939, 950, 954, 965, 967, 997, 998, 1015, 1023, 1058, 1062, 1108, 1110, 1126, 1129, 1137, 1147, 1151, 1168, 1178, 1188, 1193, 1205, 1221, 1225, 1235, 1254, 1277, 1282, 1302, 1304, 1314, 1321, 1322, 1328, 1351, 1360, 1373, 1379, 1392, 1394, 1399, 1402, 1405, 1407, 1416, 1441, 1463, 1483, 1490, 1490, 1496, 1499, 1500, 1503, 1511, 1523, 1532, 1585, 3011, 3011, 3027, 3034, 3046, 3046, 3050, 3052, 3054, 3063, 3068, 3073, 3078, 3081, 3081, 3104, 3110, 3113, 3118, 3122, 3128, 3141, 3166, 3458, 3466, 3636
Zero-point energy: 258.5 kcal/mol
Entropy at 298.15 K (vibrations below 60 cm^-1 counted as 60): 671.8 J/(mol K)
Rotational constants (GHz): 0.327, 0.165, 0.128

**NNCNc1ccccn1, C6H10N4**

20
C6H10N4
H -1.201 1.599 3.196
C -0.756 1.467 2.220
H 1.627 2.683 0.170
C -1.220 0.482 1.378
H -2.036 -0.166 1.665
N 0.922 -2.604 -0.885
N 0.389 1.114 -0.297
H 1.024 -2.319 0.084
C 0.288 2.295 1.798
H 1.560 -0.739 -1.354
H -1.598 -1.363 -0.357
C -0.333 -0.939 -1.970
C -0.620 0.341 0.110
H -0.225 -0.042 -2.575
C 0.814 2.072 0.540
N -1.086 -0.604 -0.772
H 1.701 -3.206 -1.108
N 0.991 -1.474 -1.759
H -0.920 -1.676 -2.511
H 0.679 3.080 2.426

Frequencies (harmonic, cm-1): 52, 70, 154, 190, 253, 269, 345, 414, 443, 473, 527, 578, 632, 683, 747, 788, 817, 836, 866, 952, 980, 981, 1000, 1003, 1058, 1082, 1115, 1156, 1166, 1205, 1272, 1305, 1315, 1334, 1360, 1411, 1448, 1470, 1519, 1522, 1537, 1620, 1654, 1673, 3090, 3148, 3173, 3182, 3198, 3220, 3458, 3501, 3580, 3637
Zero-point energy: 106.5 kcal/mol
Entropy at 298.15 K (vibrations below 60 cm^-1 counted as 60): 395.4 J/(mol K)
Rotational constants (GHz): 2.932, 0.835, 0.777

**CC(C)[C@H]1C[C@H]1/C=C/B(O)O, C8H15BO2**

26
C8H15BO2
H -3.301 3.217 -0.501
C 1.455 0.418 1.664
H 0.502 -2.876 2.189
H 1.284 0.768 2.682
H 2.527 0.246 1.544
C 0.934 -1.348 -0.020
H 0.196 -2.942 -1.397
H -0.149 1.490 -2.715
H 0.860 -0.647 -2.114
H 1.962 -1.640 -0.202
C -0.715 0.373 -1.053
H 2.121 -2.185 2.317
C 0.682 -0.866 1.388
H 0.846 -1.642 3.407
H 1.161 1.208 0.974
H -1.390 0.308 -0.204
C 1.055 -1.957 2.385
H -0.386 -0.659 1.497
H -1.345 3.680 -3.126
O -2.718 2.458 -0.553
H -1.067 -2.235 -0.287
C -0.104 -2.119 -0.766
O -1.973 3.673 -2.405
C -0.827 1.435 -1.866
B -1.865 2.558 -1.614
C 0.254 -0.716 -1.221

Frequencies (harmonic, cm-1): 34, 52, 66, 110, 125, 173, 229, 232, 255, 291, 301, 336, 383, 436, 477, 507, 507, 550, 573, 669, 763, 825, 846, 854, 876, 916, 933, 961, 983, 997, 1013, 1019, 1035, 1044, 1059, 1134, 1160, 1169, 1196, 1210, 1245, 1264, 1316, 1335, 1352, 1361, 1403, 1416, 1420, 1422, 1442, 1494, 1497, 1499, 1510, 1518, 1680, 3026, 3028, 3037, 3098, 3103, 3111, 3113, 3115, 3131, 3135, 3148, 3163, 3229, 3864, 3899
Zero-point energy: 141.1 kcal/mol
Entropy at 298.15 K (vibrations below 60 cm^-1 counted as 60): 465.3 J/(mol K)
Rotational constants (GHz): 2.013, 0.469, 0.427

**CC(C)[C@H]1C[C@@H]1/C=C/B(O)O, C8H15BO2**

26
C8H15BO2
H -0.932 -0.658 -2.491
H -1.710 -1.568 -1.114
H -0.065 1.637 -2.085
C 0.210 -0.574 -0.583
H -2.535 1.741 -2.346
H -0.564 2.884 0.656
C -2.017 2.397 -1.647
O 0.621 -3.125 2.971
C -0.914 0.436 -0.570
H -1.861 3.361 -2.131
H 0.989 2.283 0.077
C 0.425 -1.426 0.589
H -1.509 0.450 0.337
O 2.950 -3.165 2.803
H 2.503 -1.520 0.502
H -0.469 -1.736 1.124
H 0.837 -3.671 3.729
H 0.236 3.684 -0.696
H 3.698 -2.859 2.290
B 1.747 -2.734 2.306
C -1.037 -0.781 -1.422
C -0.693 1.788 -1.200
C 1.618 -1.839 1.047
H -2.669 2.556 -0.787
H 1.103 -0.276 -1.120
C 0.039 2.715 -0.238

Frequencies (harmonic, cm-1): 34, 54, 64, 96, 132, 165, 226, 230, 257, 272, 305, 336, 393, 451, 468, 478, 507, 529, 562, 658, 779, 828, 841, 867, 914, 921, 931, 949, 982, 1006, 1014, 1016, 1037, 1056, 1073, 1114, 1159, 1170, 1196, 1220, 1232, 1260, 1297, 1333, 1348, 1356, 1403, 1406, 1419, 1420, 1448, 1493, 1498, 1500, 1510, 1519, 1683, 3011, 3028, 3030, 3100, 3104, 3112, 3112, 3114, 3131, 3134, 3138, 3154, 3230, 3864, 3897
Zero-point energy: 140.9 kcal/mol
Entropy at 298.15 K (vibrations below 60 cm^-1 counted as 60): 468.0 J/(mol K)
Rotational constants (GHz): 2.605, 0.378, 0.360

**FC(F)(F)c1nc(Cl)cs1, C4HClF3NS**

11
C4HClF3NS
N -0.803 0.196 0.636
H 2.228 0.792 1.928
S 1.581 -0.041 -0.289
C 1.391 0.531 1.305
F 0.128 -0.947 -2.591
C -0.794 -0.639 -1.671
C 0.061 0.587 1.611
F -1.527 -1.724 -1.447
F -1.590 0.292 -2.186
C -0.124 -0.157 -0.415
Cl -0.553 1.110 3.119

Frequencies (harmonic, cm-1): 24, 117, 133, 222, 273, 336, 351, 388, 467, 516, 565, 623, 683, 698, 761, 766, 876, 922, 1066, 1124, 1216, 1220, 1307, 1339, 1468, 1542, 3272
Zero-point energy: 31.8 kcal/mol
Entropy at 298.15 K (vibrations below 60 cm^-1 counted as 60): 391.9 J/(mol K)
Rotational constants (GHz): 1.948, 0.603, 0.500